Isomers, calculated (gas phase, 298.15 K)

**C15H26F3N3O2S (±1.4 kJ/mol)**

isomer	enthalpy above the lowest of these (kJ/mol)
NS(=O)(=O)[C@H](C(F)(F)F)[C@@]1(/C=N/C2CCCC2)CCCCNCC1	0
NS(=O)(=O)[C@H](C(F)(F)F)[C@]1(/C=N/C2CCCC2)CCCCNCC1	2
NS(=O)(=O)[C@H](C(F)(F)F)[C@]1(/C=N\C2CCCC2)CCCCNCC1	37
NS(=O)(=O)[C@H](C(F)(F)F)[C@@]1(/C=N\C2CCCC2)CCCCNCC1	46

**C5H7BrO (±1.4 kJ/mol)**

isomer	enthalpy above the lowest of these (kJ/mol)
C=COCC(=C)Br	0
C=CC[C@H]1O[C@@H]1Br	20
Br[C@H]1C[C@@H]1[C@@H]1CO1	51

**C11H13F3O3 (±1.1 kJ/mol)**

isomer	enthalpy above the lowest of these (kJ/mol)
O[C@H](CCc1ccccc1)[C@H](O)OC(F)(F)F	0
O[C@@H](CCc1ccccc1)[C@H](O)OC(F)(F)F	1

**C11H20N2S2 (±1 kJ/mol)**

isomer	enthalpy above the lowest of these (kJ/mol)
C1CC[C@H]2SC[C@@H]3NCNC[C@H]3[C@H]2SC1	0
C1CC[C@H]2SC[C@H]3NCNC[C@H]3[C@@H]2SC1	7
C1CC[C@H]2SC[C@H]3NCNC[C@@H]3[C@@H]2SC1	28
C1CC[C@H]2SC[C@H]3NCNC[C@H]3[C@H]2SC1	29

**C13H16O (±1 kJ/mol)**

isomer	enthalpy above the lowest of these (kJ/mol)
OCC/C=C/c1cccc(C2CC2)c1	0
OCC/C=C\c1cccc(C2CC2)c1	1

**C7H12F2N2O2 (±2 kJ/mol)**

isomer	enthalpy above the lowest of these (kJ/mol)
CC(=O)NCC(=O)N(C)CC(F)F	0
CC(F)(F)[C@]1(C(N)=O)NCCCO1	20
NN(C(F)F)C1(C(=O)O)CCCC1	101
CO[C@]1(C(F)F)N[C@H](N)[C@H]1C(C)=O	171